Electron affinities of radicals, computed (isolated molecules, 298.15 K, machine-learned potential, ±3 kJ/mol)

radical: anion | electron affinity (kJ/mol)
O=S(=O)([N]C(O)c1ccccc1)c1ccncn1: O=S(=O)([N-]C(O)c1ccccc1)c1ccncn1 | 393.4
O=S(=O)([N]C1(CC2CCc3nc[nH]c3S2)CO1)C1CCOC1: O=S(=O)([N-]C1(CC2CCc3nc[nH]c3S2)CO1)C1CCOC1 | 334.4
O=S(=O)(NC1(CC2CCC3=C([N]C=N3)S2)CO1)C1CCOC1: O=S(=O)(NC1(CC2CCc3nc[n-]c3S2)CO1)C1CCOC1 | 266.2
O=S(=O)(NC1(CC2CCc3nc[nH]c3S2)CO1)[C]1CCOC1: O=S(=O)(NC1(CC2CCc3nc[nH]c3S2)CO1)[C-]1CCOC1 | 222.2
O=S(=O)(NC1(Cl)CCCC(Br)C1)[C]1CNNC1: O=S(=O)(NC1(Cl)CCCC(Br)C1)[C-]1CNNC1 | 234.8
O=S(=O)(NC1(Cl)CCCC(Br)C1)C1C[N]NC1: O=S(=O)(NC1(Cl)CCCC(Br)C1)C1C[N-]NC1 | 90.7
O=S(=O)([N]C12CCNC1CNCN2)c1ccccc1: O=S(=O)([N-]C12CCNC1CNCN2)c1ccccc1 | 340.5
O=S(=O)(NC12CC[N]C1CNCN2)c1ccccc1: O=S(=O)(NC12CC[N-]C1CNCN2)c1ccccc1 | 134.6
O=S(=O)(NC12CCNC1C[N]CN2)c1ccccc1: O=S(=O)(NC12CCNC1C[N-]CN2)c1ccccc1 | 156.3
O=S(=O)([N]C1CC2CCCCC2C1)C(Cl)Cc1cnccn1: O=S(=O)([N-]C1CC2CCCCC2C1)C(Cl)Cc1cnccn1 | 330.0
O=S(=O)(NC1CC2CCCCC2C1)[C](Cl)Cc1cnccn1: O=S(=O)(NC1CC2CCCCC2C1)[C-](Cl)Cc1cnccn1 | 226.9
O=S(=O)([N]C1CCC(F)CN1)c1cnsn1: O=S(=O)([N-]C1CCC(F)CN1)c1cnsn1 | 377.5
O=S(=O)([N]C1CCC2CCCNC21)c1cnnc2ccccc12: O=S(=O)([N-]C1CCC2CCCNC21)c1cnnc2ccccc12 | 360.9
O=S(=O)([N]C1CCCCC1)c1n[nH]cc1CO: O=S(=O)([N-]C1CCCCC1)c1n[nH]cc1CO | 327.0
O=S(=O)(NC1CCCCC1)C1=N[N]C=C1CO: O=S(=O)(NC1CCCCC1)c1n[n-]cc1CO | 387.3
O=S(=O)([N]C1CCCCCN1)c1c[nH]nn1: O=S(=O)([N-]C1CCCCCN1)c1c[nH]nn1 | 337.2
O=S(=O)(NC1CCCCCN1)C1=C[N]N=N1: O=S(=O)(NC1CCCCCN1)c1c[n-]nn1 | 430.4
O=S(=O)([N]C1CCCNCN1)c1ccccc1: O=S(=O)([N-]C1CCCNCN1)c1ccccc1 | 318.0
O=S(=O)(NC1CCC[N]CN1)c1ccccc1: O=S(=O)(NC1CCC[N-]CN1)c1ccccc1 | 140.5
O=S(=O)(NC1CCCNC[N]1)c1ccccc1: O=S(=O)(NC1CCCNC[N-]1)c1ccccc1 | 178.8